**Calculated heats of reaction (gas phase, 298.15 K, ±0.4 to 0.9 kcal/mol)**

reaction	type	ΔH (kcal/mol)	ΔG (kcal/mol)
OC1CCN(C(F)(F)F)C1 -> O=C1CCN(C(F)(F)F)C1 + [H][H]	loss of hydrogen from the alcohol	14.6	5.9
OC1CCN(C(F)(F)F)C1 -> FC(F)(F)N1CC=CC1 + O	loss of water	9.9	-1.4
OC1CCN(C(F)(F)F)C1 -> FC(F)(F)N1C=CCC1 + O	loss of water	8.0	-3.1
OC1CCN(C(F)(F)F)C1 + ClCl -> OC1CC(Cl)N(C(F)(F)F)C1 + Cl	chlorination of a saturated carbon	-31.9	-30.9
OC1CCN(Cc2ccccc2)C1 + ClCl -> OC1CCN(Cc2cccc(Cl)c2)C1 + Cl	chlorination of the aromatic ring	-29.6	-29.0
OC1CCN(Cc2ccccc2)C1 + O[N+](=O)[O-] -> O=[N+]([O-])c1ccc(CN2CCC(O)C2)cc1 + O	nitration of the aromatic ring with nitric acid	-30.7	-29.1
OC1CCN(Cc2ccccc2)C1 -> C1=CN(Cc2ccccc2)CC1 + O	loss of water	7.6	-3.9
OC1CCN(Cc2ccccc2)C1 + ClCl -> OC1CCN(Cc2ccc(Cl)cc2)C1 + Cl	chlorination of the aromatic ring	-29.4	-28.8
OC1CCN(O)C1 -> ON1C=CCC1 + O	loss of water	9.1	-2.4
OC1CCN(O)C1 -> ON1CC=CC1 + O	loss of water	12.4	0.7
OC1CCN(O)C1 -> O=C1CCN(O)C1 + [H][H]	loss of hydrogen from the alcohol	14.8	5.6
OC1CCN(O)C1 + ClCl -> OC1CC(Cl)N(O)C1 + Cl	chlorination of a saturated carbon	-31.7	-31.1
OC1CCN(S)C1 -> SN1C=CCC1 + O	loss of water	7.5	-3.7
OC1CCN(S)C1 + ClCl -> OC1CC(Cl)N(S)C1 + Cl	chlorination of a saturated carbon	-33.0	-32.5
OC1CCN(S)C1 -> O=C1CCN(S)C1 + [H][H]	loss of hydrogen from the alcohol	14.3	5.5
OC1CCN(S)C1 + ClCl -> OC1(Cl)CCN(S)C1 + Cl	chlorination of a saturated carbon	-31.2	-30.3
OC1CCN(c2ccccc2)C1 + ClCl -> OC1CCN(c2ccc(Cl)cc2)C1 + Cl	chlorination of the aromatic ring	-29.3	-28.8
OC1CCN(c2ccccc2)C1 + O[N+](=O)[O-] -> O=[N+]([O-])c1ccccc1N1CCC(O)C1 + O	nitration of the aromatic ring with nitric acid	-26.0	-24.1
OC1CCN(c2ccccc2)C1 + ClCl -> OC1CCN(c2ccccc2Cl)C1 + Cl	chlorination of the aromatic ring	-25.9	-25.0
OC1CCNC1 + ClCl -> OC1CCNC1Cl + Cl	chlorination of a saturated carbon	-36.7	-36.3
OC1CCNC1 -> O=C1CCNC1 + [H][H]	loss of hydrogen from the alcohol	14.1	5.3
OC1CCNC1 + ClCl -> OC1CNCC1Cl + Cl	chlorination of a saturated carbon	-30.1	-29.6
OC1CCNC1 -> C1=CCNC1 + O	loss of water	11.1	-0.4
OCC1CCN(Br)C1 -> C=C1CCN(Br)C1 + O	loss of water	9.1	-2.6
OCC1CCN(Br)C1 + C -> CC1CCN(Br)C1 + CO	exchange of groups with methane	7.3	4.7
OCC1CCN(Br)C1 -> O=CC1CCN(Br)C1 + [H][H]	loss of hydrogen from the alcohol	19.3	9.8
OCC1CCN(Br)C1 + ClCl -> OCC1CC(Cl)N(Br)C1 + Cl	chlorination of a saturated carbon	-32.1	-31.5
OCC1CCN(C(F)(F)F)C1 -> C=C1CCN(C(F)(F)F)C1 + O	loss of water	8.1	-3.4
OCC1CCN(C(F)(F)F)C1 + ClCl -> OCC1(Cl)CCN(C(F)(F)F)C1 + Cl	chlorination of a saturated carbon	-32.0	-31.2
OCC1CCN(C(F)(F)F)C1 + C -> CC1CCN(C(F)(F)F)C1 + CO	exchange of groups with methane	6.5	3.8
OCC1CCN(C(F)(F)F)C1 + ClCl -> OC(Cl)C1CCN(C(F)(F)F)C1 + Cl	chlorination of a saturated carbon	-34.9	-34.0
OCC1CCN(Cc2ccccc2)C1 + ClCl -> OCC1CCN(Cc2ccc(Cl)cc2)C1 + Cl	chlorination of the aromatic ring	-27.6	-27.5
OCC1CCN(Cc2ccccc2)C1 + O[N+](=O)[O-] -> O=[N+]([O-])c1ccc(CN2CCC(CO)C2)cc1 + O	nitration of the aromatic ring with nitric acid	-28.7	-27.9
OCC1CCN(Cc2ccccc2)C1 + C -> CC1CCN(Cc2ccccc2)C1 + CO	exchange of groups with methane	8.4	5.6
OCC1CCN(Cc2ccccc2)C1 + ClCl -> OCC1(Cl)CCN(Cc2ccccc2)C1 + Cl	chlorination of a saturated carbon	-31.8	-30.9
OCC1CCN(c2ccccc2)C1 + O[N+](=O)[O-] -> O=[N+]([O-])c1cccc(N2CCC(CO)C2)c1 + O	nitration of the aromatic ring with nitric acid	-31.4	-31.0
OCC1CCN(c2ccccc2)C1 + ClCl -> OCC1CCN(c2ccccc2)C1Cl + Cl	chlorination of a saturated carbon	-35.3	-34.7
OCC1CCN(c2ccccc2)C1 + O[N+](=O)[O-] -> O=[N+]([O-])c1ccccc1N1CCC(CO)C1 + O	nitration of the aromatic ring with nitric acid	-25.8	-24.5
OCC1CCN(c2ccccc2)C1 -> C=C1CCN(c2ccccc2)C1 + O	loss of water	8.4	-3.3
OCC1CCNC1 -> O=CC1CCNC1 + [H][H]	loss of hydrogen from the alcohol	19.2	9.5
OCC1CCNC1 + ClCl -> OC(Cl)C1CCNC1 + Cl	chlorination of a saturated carbon	-36.1	-35.3
OCC1CCNC1 + ClCl -> OCC1(Cl)CCNC1 + Cl	chlorination of a saturated carbon	-31.9	-31.3
OCC1CCNC1 -> C=C1CCNC1 + O	loss of water	9.7	-2.3
OCN1CCC(C2CC2)C1 + ClCl -> OCN1CC(Cl)C(C2CC2)C1 + Cl	chlorination of a saturated carbon	-30.5	-29.9
OCN1CCC(C2CC2)C1 + ClCl -> OCN1CCC(C2CC2Cl)C1 + Cl	chlorination of a saturated carbon	-28.5	-27.9
OCN1CCC(C2CC2)C1 + [H][H] -> CC(C)C1CCN(CO)C1	opening of the three-membered ring with hydrogen	-37.7	-29.5
OCN1CCC(C2CC2)C1 + [H][H] -> CCCC1CCN(CO)C1	opening of the three-membered ring with hydrogen	-36.0	-28.2